A distorted molecule, computed positions (Å), relaxed positions (Å), forces (eV/Å, ±0.009) and work on the way back, half of force times distance (eV). Atoms in the order of the SMILES, hydrogens last

**C=C[C@H](CCO)C[C@H](C=C)[C@H]1CO1**

| atom | x (Å) | y (Å) | z (Å) | x0 (Å) | y0 (Å) | z0 (Å) | Fx (eV/Å) | Fy (eV/Å) | Fz (eV/Å) | work (eV) |
| --- | --- | --- | --- | --- | --- | --- | --- | --- | --- | --- |
| C1 | 1.71 | 0.54 | -1.85 | 1.69 | 0.52 | -1.84 | -0.65 | -4.20 | -1.32 | 0.04 |
| C2 | 1.28 | -0.46 | -1.02 | 1.34 | -0.43 | -0.98 | 1.49 | 3.32 | -0.12 | 0.09 |
| C3 | 0.98 | -0.20 | 0.41 | 0.95 | -0.19 | 0.45 | -0.85 | 2.05 | 1.54 | 0.05 |
| C4 | 1.96 | -0.86 | 1.41 | 1.91 | -0.88 | 1.43 | -3.04 | -0.43 | 0.97 | 0.09 |
| C5 | 3.31 | -0.36 | 1.42 | 3.34 | -0.38 | 1.38 | 2.48 | -0.38 | -0.88 | 0.06 |
| O6 | 4.05 | -0.77 | 0.28 | 4.07 | -0.84 | 0.25 | 0.04 | -0.11 | -0.65 | 0.01 |
| C7 | -0.47 | -0.73 | 0.70 | -0.48 | -0.67 | 0.70 | 0.57 | 4.64 | -0.14 | 0.14 |
| C8 | -1.57 | 0.01 | -0.12 | -1.54 | 0.09 | -0.12 | 1.32 | 1.86 | 1.09 | 0.09 |
| C9 | -1.64 | 1.50 | 0.28 | -1.62 | 1.53 | 0.28 | 0.37 | 0.66 | -0.62 | 0.01 |
| C10 | -1.36 | 2.52 | -0.59 | -1.42 | 2.55 | -0.55 | -1.95 | 1.12 | 6.38 | 0.20 |
| C11 | -2.88 | -0.62 | 0.07 | -2.88 | -0.57 | 0.07 | -1.75 | -0.23 | -0.38 | -0.01 |
| C12 | -3.83 | -0.73 | -1.08 | -3.82 | -0.71 | -1.04 | -1.17 | 0.13 | 1.54 | 0.03 |
| O13 | -3.10 | -1.84 | -0.61 | -3.05 | -1.83 | -0.59 | 0.34 | -0.74 | 0.07 | 0.01 |
| H14 | 1.75 | 1.52 | -1.55 | 1.71 | 1.56 | -1.55 | 0.04 | 2.05 | 0.68 | 0.04 |
| H15 | 1.95 | 0.28 | -2.92 | 1.94 | 0.28 | -2.87 | -0.14 | 0.45 | 1.19 | 0.03 |
| H16 | 1.33 | -1.47 | -1.26 | 1.31 | -1.47 | -1.30 | -0.16 | -1.60 | -0.92 | 0.02 |
| H17 | 0.99 | 0.99 | 0.61 | 1.00 | 0.89 | 0.64 | 0.01 | -2.55 | -0.49 | 0.12 |
| H18 | 1.93 | -1.94 | 1.29 | 1.90 | -1.96 | 1.26 | 0.30 | -0.51 | -0.49 | 0.01 |
| H19 | 1.55 | -0.79 | 2.44 | 1.53 | -0.72 | 2.45 | -0.02 | 0.45 | -0.56 | 0.01 |
| H20 | 3.90 | -0.74 | 2.24 | 3.89 | -0.75 | 2.25 | -0.11 | -0.16 | 0.46 | 0.00 |
| H21 | 3.36 | 0.70 | 1.48 | 3.35 | 0.71 | 1.42 | -0.26 | 1.31 | 0.20 | 0.00 |
| H22 | 3.54 | -0.57 | -0.51 | 3.63 | -0.50 | -0.53 | 0.23 | 0.04 | 0.36 | 0.01 |
| H23 | -0.52 | -1.68 | 0.43 | -0.55 | -1.73 | 0.46 | -0.15 | -4.25 | -0.76 | 0.10 |
| H24 | -0.68 | -0.58 | 1.73 | -0.71 | -0.56 | 1.76 | -0.15 | -0.20 | 0.82 | 0.01 |
| H25 | -1.28 | -0.01 | -1.15 | -1.28 | 0.02 | -1.18 | -0.01 | -0.22 | -0.72 | 0.01 |
| H26 | -1.90 | 1.71 | 1.36 | -1.85 | 1.73 | 1.32 | 0.33 | -0.15 | -1.23 | 0.03 |
| H27 | -1.48 | 3.61 | -0.21 | -1.49 | 3.58 | -0.21 | 0.39 | -1.93 | -0.73 | 0.03 |
| H28 | -1.20 | 2.39 | -1.56 | -1.17 | 2.39 | -1.59 | 0.89 | -0.71 | -4.01 | 0.07 |
| H29 | -3.31 | -0.58 | 1.09 | -3.28 | -0.55 | 1.08 | 0.19 | -0.07 | -0.44 | 0.00 |
| H30 | -4.95 | -0.80 | -0.85 | -4.88 | -0.78 | -0.85 | 1.62 | 0.27 | -0.55 | 0.06 |
| H31 | -3.50 | -0.33 | -2.02 | -3.54 | -0.32 | -2.01 | -0.17 | 0.09 | -0.29 | 0.00 |

Sum of the work: 1.38 eV. Energy above the relaxed shape: 1.40 eV